Heats of reaction, computed (isolated molecules, 298.15 K, machine-learned potential, ±0.6 kcal/mol)

reaction	type	ΔH (kcal/mol)	ΔG (kcal/mol)
COCC(O)OC(C)=O + chlorine, ClCl -> COCC(O)OC(=O)CCl + hydrogen chloride, Cl	chlorination of a saturated carbon	-22.8	-21.9
COCC(O)OC(C)=O -> COC=COC(C)=O + water, O	loss of water	17.3	5.9
COCC(O)OC(C)=O -> COCC(=O)OC(C)=O + hydrogen, [H][H]	loss of hydrogen from the alcohol	16.3	7.6
COCC(O)OC(C)=O + chlorine, ClCl -> CC(=O)OC(O)COCCl + hydrogen chloride, Cl	chlorination of a saturated carbon	-30.8	-29.4
COCC(O)OC(C)=O + methane, C -> ethane, CC + COCC(O)OC=O	exchange of groups with methane	10.5	10.3
COCC(O)OC(C)=O + water, O -> acetic acid, CC(=O)O + COCC(O)O	hydrolysis of the C(=O)-O bond	2.3	1.1
C#CCC(C)(C)S + hydrogen, [H][H] -> C=CCC(C)(C)S	hydrogenation of the C#C bond to C=C	-39.4	-30.6
C#CCC(C)(C)S + methane, C -> acetylene, C#C + CCC(C)(C)S	exchange of groups with methane	8.3	8.2
C#CCC(C)(C)S + chlorine, ClCl -> C#CCC(C)(S)CCl + hydrogen chloride, Cl	chlorination of a saturated carbon	-29.2	-28.5
C#CCC(C)(C)S + methane, C -> C#CCC(C)S + ethane, CC	exchange of groups with methane	5.6	4.3
C#CCC(C)(C)S + chlorine, ClCl -> C#CC(Cl)C(C)(C)S + hydrogen chloride, Cl	chlorination of a saturated carbon	-26.4	-25.8
O=CCSCCCO + methane, C -> CCCSCC=O + methanol, CO	exchange of groups with methane	6.8	3.1
O=CCSCCCO + hydrogen peroxide, OO -> O=C(O)CSCCCO + water, O	oxidation of the C(=O)-H group with hydrogen peroxide	-85.8	-85.9
O=CCSCCCO + methane, C -> 1-propanol, CCCO + CSCC=O	exchange of groups with methane	4.9	0.9
O=CCSCCCO + chlorine, ClCl -> O=CCSCC(Cl)CO + hydrogen chloride, Cl	chlorination of a saturated carbon	-29.4	-29.1
O=CCSCCCO + water, O -> OCCCSCC(O)O	hydration of the carbonyl group	-7.2	3.9
O=CCSCCCO -> O=CCCSCC=O + hydrogen, [H][H]	loss of hydrogen from the alcohol	18.3	8.1
O=CCSCCCO -> C=CCSCC=O + water, O	loss of water	8.4	-3.9
O=CCSCCCO + methylamine, CN -> CN=CCSCCCO + water, O	imine formation with methylamine	-4.8	-4.5